Reaction thermochemistry (calculated, isolated molecules, 298.15 K, from a machine-learned potential, ±0.04 eV):

{"reaction": "COC(=O)N(O)c1ccc(OC2CCSCC2)nn1 + ClCl (chlorine) ⇌ COC(=O)N(O)c1cc(Cl)c(OC2CCSCC2)nn1 + Cl (hydrogen chloride)", "reaction_enthalpy_ev": -1.362}
{"reaction": "COC(=O)N(O)c1ccc(OC2CCSCC2)nn1 + O (water) ⇌ COC(=O)O + ONc1ccc(OC2CCSCC2)nn1", "reaction_enthalpy_ev": -0.161}